A relaxed molecule: calculated positions (pm); atoms in the order of the SMILES, hydrogens last

C1: at (97.6, 230.2, 29.5)
P2: at (123.5, 52.0, 25.9)
C3: at (155.7, 7.5, 197.4)
O4: at (228.0, 8.0, -68.7)
C5: at (-37.9, -16.6, -9.1)
C6: at (-51.5, -99.4, -112.7)
C7: at (-179.6, -163.6, -153.7)
O8: at (-283.7, -123.6, -66.7)
H9: at (189.1, 279.1, 62.5)
H10: at (15.9, 256.8, 96.6)
H11: at (73.8, 263.7, -71.3)
H12: at (169.0, -100.4, 203.1)
H13: at (73.1, 37.1, 262.1)
H14: at (247.3, 56.2, 230.6)
H15: at (-123.5, 8.3, 52.5)
H16: at (35.7, -123.0, -173.0)
H17: at (-201.5, -135.0, -257.2)
H18: at (-166.5, -272.3, -152.1)
H19: at (-364.8, -165.2, -96.0)

Bonds of each atom but hydrogen, with their lengths:
C1: P2 180.1, H9 108.9, H10 109.0, H11 108.9
P2: C1 180.1, C3 180.1, O4 147.7, C5 178.8
C3: P2 180.1, H12 108.9, H13 109.0, H14 108.9
O4: P2 147.7
C5: P2 178.8, C6 133.3, H15 108.4
C6: C5 133.3, C7 149.0, H16 108.6
C7: C6 149.0, O8 141.4, H17 109.6, H18 109.5
O8: C7 141.4, H19 95.7

Double bonds: P2=O4, C5=C6

C5=C6 E: P2 and C7 on opposite sides

SMILES: CP(C)(=O)/C=C/CO